Calculated positions (Å), a molecule relaxed and distorted. Atoms in the order of the SMILES, hydrogens last

**C/C=C/[C@H]1C[C@@H]1[S@](C)=O**

Relaxed:
| atom | x (Å) | y (Å) | z (Å) |
| --- | --- | --- | --- |
| C1 | 2.406 | 1.248 | 2.681 |
| C2 | 1.468 | 1.181 | 1.519 |
| C3 | 0.297 | 0.542 | 1.537 |
| C4 | -0.645 | 0.451 | 0.398 |
| C5 | -0.204 | 0.631 | -1.025 |
| C6 | -0.567 | -0.737 | -0.524 |
| S7 | -2.116 | -1.449 | -1.054 |
| C8 | -1.531 | -2.006 | -2.657 |
| O9 | -3.031 | -0.308 | -1.313 |
| H10 | 2.583 | 2.282 | 2.980 |
| H11 | 2.008 | 0.708 | 3.539 |
| H12 | 3.376 | 0.820 | 2.427 |
| H13 | 1.769 | 1.698 | 0.615 |
| H14 | -0.013 | 0.042 | 2.450 |
| H15 | -1.658 | 0.784 | 0.588 |
| H16 | -0.916 | 1.104 | -1.685 |
| H17 | 0.840 | 0.813 | -1.233 |
| H18 | 0.215 | -1.464 | -0.350 |
| H19 | -0.752 | -2.753 | -2.514 |
| H20 | -1.152 | -1.143 | -3.202 |
| H21 | -2.380 | -2.442 | -3.178 |

1.693 eV higher:
| atom | x (Å) | y (Å) | z (Å) |
| --- | --- | --- | --- |
| C1 | 2.365 | 1.333 | 2.732 |
| C2 | 1.516 | 1.180 | 1.588 |
| C3 | 0.286 | 0.572 | 1.555 |
| C4 | -0.547 | 0.473 | 0.421 |
| C5 | -0.248 | 0.669 | -1.050 |
| C6 | -0.642 | -0.672 | -0.549 |
| S7 | -2.223 | -1.459 | -1.055 |
| C8 | -1.543 | -2.004 | -2.693 |
| O9 | -3.044 | -0.297 | -1.275 |
| H10 | 2.605 | 2.276 | 2.977 |
| H11 | 1.947 | 0.736 | 3.478 |
| H12 | 3.396 | 0.870 | 2.392 |
| H13 | 1.772 | 1.639 | 0.618 |
| H14 | -0.013 | -0.020 | 2.436 |
| H15 | -1.707 | 0.797 | 0.540 |
| H16 | -0.912 | 1.063 | -1.726 |
| H17 | 0.846 | 0.887 | -1.306 |
| H18 | 0.145 | -1.395 | -0.382 |
| H19 | -0.728 | -2.753 | -2.528 |
| H20 | -1.135 | -1.211 | -3.198 |
| H21 | -2.307 | -2.440 | -3.150 |